Reaction enthalpies from bond strengths, calculated (gas phase, 298.15 K, bond dissociation enthalpies in kcal/mol, ±0.7 kcal/mol)

CC(=O)CC1CCC=C1Cc1ccccc1 + chloromethane, CCl → methane, C + CC(=O)CC1CCC=C1Cc1ccccc1Cl
Broken: H-C in CC(=O)CC1CCC=C1Cc1ccccc1 112.8, C-Cl in chloromethane, CCl 83.6
Formed: H-C in methane, C 104.7, C-Cl in CC(=O)CC1CCC=C1Cc1ccccc1Cl 96.0
ΔH = 196.4 - 200.7 = -4.3 kcal/mol